Computed conformers (gas phase, atoms numbered as in the SMILES, hydrogens last, from a machine-learned potential, ±0.1 kcal/mol)

COC(=O)[C@@H]1CC[C@@H](Br)CC1

{"conformer": "1", "shape": "C1-O2-C3-O4 -1°; O2-C3-C5-C6 -76°; C3 on C5 equatorial; Br9 on C8 equatorial", "delta_e_kcal_per_mol": 0.00}
{"conformer": "2", "shape": "C1-O2-C3-O4 0°; O2-C3-C5-C6 -53°; C3 on C5 axial; Br9 on C8 axial", "delta_e_kcal_per_mol": 0.20}
{"conformer": "3", "shape": "C1-O2-C3-O4 0°; O2-C3-C5-C6 61°; C3 on C5 equatorial; Br9 on C8 equatorial", "delta_e_kcal_per_mol": 0.73}
{"conformer": "4", "shape": "C1-O2-C3-O4 1°; O2-C3-C5-C6 -149°", "delta_e_kcal_per_mol": 5.60}
{"conformer": "5", "shape": "C1-O2-C3-O4 -1°; O2-C3-C5-C6 -68°", "delta_e_kcal_per_mol": 5.67}

COC(=O)[C@@H]1CC[C@H](C(C)=O)CC1

{"conformer": "1", "shape": "C1-O2-C3-O4 0°; O2-C3-C5-C6 -53°; C7-C8-C9-C10 -83°; C3 on C5 axial; C9 on C8 equatorial", "delta_e_kcal_per_mol": 0.00}
{"conformer": "2", "shape": "C1-O2-C3-O4 -1°; O2-C3-C5-C6 163°; C7-C8-C9-C10 165°; C3 on C5 axial; C9 on C8 equatorial", "delta_e_kcal_per_mol": 0.12}
{"conformer": "3", "shape": "C1-O2-C3-O4 2°; O2-C3-C5-C6 -165°; C7-C8-C9-C10 64°", "delta_e_kcal_per_mol": 3.77}
{"conformer": "4", "shape": "C1-O2-C3-O4 -2°; O2-C3-C5-C6 -69°; C7-C8-C9-C10 172°", "delta_e_kcal_per_mol": 3.77}

COC(=O)[C@@H]1CC[C@H](C(F)(F)F)CC1

{"conformer": "1", "shape": "C1-O2-C3-O4 0°; O2-C3-C5-C6 3°; C7-C8-C9-F10 -64°; C3 on C5 equatorial; C9 on C8 axial", "delta_e_kcal_per_mol": 0.00}
{"conformer": "2", "shape": "C1-O2-C3-O4 -1°; O2-C3-C5-C6 -68°; C7-C8-C9-F10 -178°", "delta_e_kcal_per_mol": 2.11}
{"conformer": "3", "shape": "C1-O2-C3-O4 -1°; O2-C3-C5-C6 -88°; C7-C8-C9-F10 174°", "delta_e_kcal_per_mol": 2.44}
{"conformer": "4", "shape": "C1-O2-C3-O4 0°; O2-C3-C5-C6 49°; C7-C8-C9-F10 -67°", "delta_e_kcal_per_mol": 3.06}